Proton affinities (computed, gas phase, 298.15 K, ±0.4 kcal/mol):

CCCOCO

ion formed: atom, proton affinity (kcal/mol)
CCC[OH+]CO: O, 194.0

COOC(=O)CC(C)=O

COOC(=[OH+])CC(C)=O: O, 205.5
COOC(=O)CC(C)=[OH+]: O, 205.2

NC1CCCN1

NC1CCC[NH2+]1: N, 231.0
[NH3+]C1CCCN1: N, 226.1

O=CC1CCCCC1O

OC1CCCCC1C=[OH+]: O, 203.5

C=CC=C([SiH3])C=O

C=CC=C([SiH3])C=[OH+]: O, 200.1

CC#CC=CN(C)C

CC#CC=C[NH+](C)C: N, 224.8